**Geometry and vibrations, calculated (gas phase, Å, at the energy minimum)**

**NC(=O)[C@@H]1CC[C@H](N(N)CCO)Cc2ccc3c[nH]cc3c21, C16H22N4O2**

Harmonic vibrations (cm^-1): 28, 30, 46, 53, 62, 79, 99, 138, 155, 196, 208, 216, 243, 269, 292, 312, 332, 352, 375, 389, 402, 411, 420, 456, 466, 489, 508, 533, 559, 571, 580, 590, 626, 627, 643, 648, 668, 670, 721, 738, 750, 771, 798, 800, 814, 852, 875, 900, 913, 921, 926, 957, 965, 970, 994, 1038, 1039, 1079, 1085, 1092, 1110, 1113, 1121, 1127, 1146, 1158, 1175, 1196, 1206, 1222, 1246, 1254, 1257, 1269, 1280, 1296, 1300, 1314, 1344, 1348, 1354, 1364, 1376, 1385, 1388, 1391, 1400, 1407, 1410, 1460, 1477, 1482, 1484, 1499, 1501, 1503, 1509, 1531, 1575, 1591, 1618, 1655, 1669, 1760, 2920, 2949, 3011, 3039, 3048, 3056, 3064, 3083, 3096, 3106, 3110, 3130, 3167, 3193, 3270, 3276, 3370, 3572, 3581, 3674, 3701, 3715
Zero-point energy: 236.1 kcal/mol
Entropy at 298.15 K (vibrations below 60 cm^-1 counted as 60): 604.1 J/(mol K)
Rotational constants (GHz): 0.544, 0.156, 0.136

44
NC(=O)[C@@H]1CC[C@H](N(N)CCO)Cc2ccc3c[nH]cc3c21
C 1.59 -0.04 0.25
N 2.60 1.02 0.37
C -1.51 -2.63 -2.23
C -2.66 -2.48 -1.41
H -0.63 1.34 2.48
C 0.71 -0.05 1.52
N 3.26 1.31 -0.88
H 3.21 0.31 2.23
H 1.34 0.11 2.39
H 0.28 -1.04 1.64
C 3.67 0.66 1.30
O 5.47 2.17 0.61
C -1.70 0.47 0.86
C -0.39 1.00 1.48
H 5.19 1.55 2.50
O -3.15 2.32 1.33
H 4.94 2.16 -0.20
H -1.46 -3.40 -2.99
C -0.49 -0.72 -1.06
C 0.72 0.19 -0.99
C 4.58 1.83 1.64
H 0.40 1.23 -1.00
H -4.26 -3.99 -1.89
H -0.03 1.88 0.94
H -5.51 -2.84 -0.07
H 2.61 1.81 -1.47
C -0.47 -1.76 -2.05
H 3.51 0.44 -1.35
H -4.34 -0.95 1.02
H 4.27 -0.17 0.90
C -1.57 -0.56 -0.23
N -2.57 2.00 -0.84
C -3.87 -3.16 -1.34
H 1.31 0.03 -1.89
C -2.68 -1.45 -0.41
H -2.25 -0.01 1.68
C -3.91 -1.53 0.23
H 2.09 -1.02 0.15
H 3.95 2.68 1.93
C -2.57 1.67 0.48
H -2.30 1.31 -1.52
H -3.20 2.73 -1.12
H 0.41 -1.85 -2.67
N -4.59 -2.56 -0.35

**NC(=O)[C@@H]1CC[C@@H](NC(=O)Nc2cnns2)SCO1, C9H13N5O3S2**

Harmonic vibrations (cm^-1): 24, 36, 43, 53, 68, 94, 113, 119, 143, 155, 211, 215, 254, 267, 286, 314, 319, 347, 387, 414, 456, 466, 472, 498, 516, 545, 575, 580, 613, 624, 649, 664, 696, 725, 743, 746, 764, 791, 822, 852, 878, 898, 954, 982, 984, 1018, 1053, 1074, 1102, 1123, 1133, 1141, 1166, 1201, 1250, 1259, 1276, 1288, 1299, 1320, 1324, 1341, 1353, 1360, 1372, 1399, 1408, 1410, 1461, 1483, 1492, 1499, 1520, 1586, 1604, 1768, 1771, 3027, 3027, 3041, 3044, 3058, 3081, 3116, 3117, 3233, 3516, 3608, 3627, 3750
Zero-point energy: 152.2 kcal/mol
Entropy at 298.15 K (vibrations below 60 cm^-1 counted as 60): 584.2 J/(mol K)
Rotational constants (GHz): 0.843, 0.128, 0.117

32
NC(=O)[C@@H]1CC[C@@H](NC(=O)Nc2cnns2)SCO1
C -2.96 2.81 0.45
C 1.81 -2.11 -0.04
C 2.39 -0.97 -0.86
O 1.09 -1.57 1.06
N -4.49 4.58 1.11
O 3.71 -3.52 -0.34
H 3.14 -1.38 -1.53
H 1.16 -2.74 -0.65
C -3.70 2.57 1.58
H 3.75 -3.74 2.17
S -1.01 -1.07 -0.58
C -1.42 2.24 -1.31
N 3.00 -3.19 1.79
H -3.65 1.68 2.20
C 2.94 -3.01 0.46
N -0.54 1.28 -1.76
H -0.68 -1.07 1.82
H 2.90 -0.30 -0.16
O -1.64 3.27 -1.92
C 0.14 0.32 -0.93
H 2.39 -2.67 2.39
H -0.10 1.54 -2.62
C -0.31 -1.66 0.99
H -2.03 0.99 0.19
C 1.38 -0.18 -1.68
H -0.66 -2.69 1.09
S -3.40 4.34 -0.15
H 1.03 -0.77 -2.53
H 1.89 0.70 -2.09
H 0.42 0.76 0.03
N -4.54 3.58 1.92
N -2.02 1.96 -0.11

**NC(=O)[C@@H]1CC[C@@](O)(C(=O)N[C@H]2C[C@@H]3CCC[C@@]32[N+](=O)[O-])C1, C14H21N3O5**

Harmonic vibrations (cm^-1): 13, 24, 32, 39, 47, 58, 88, 118, 141, 152, 181, 203, 212, 246, 254, 256, 277, 290, 309, 333, 389, 397, 413, 439, 443, 478, 494, 537, 574, 601, 608, 616, 618, 651, 665, 740, 753, 759, 762, 792, 796, 810, 832, 845, 850, 873, 876, 918, 925, 956, 970, 978, 991, 1003, 1010, 1020, 1039, 1045, 1058, 1085, 1096, 1117, 1123, 1143, 1158, 1187, 1192, 1201, 1219, 1225, 1238, 1241, 1258, 1272, 1276, 1282, 1289, 1298, 1300, 1316, 1324, 1342, 1343, 1344, 1359, 1361, 1380, 1412, 1449, 1478, 1480, 1483, 1489, 1494, 1497, 1505, 1515, 1552, 1589, 1631, 1732, 1735, 3047, 3050, 3060, 3066, 3067, 3067, 3069, 3077, 3100, 3102, 3114, 3118, 3125, 3126, 3130, 3134, 3134, 3555, 3603, 3609, 3753
Zero-point energy: 225.7 kcal/mol
Entropy at 298.15 K (vibrations below 60 cm^-1 counted as 60): 619.5 J/(mol K)
Rotational constants (GHz): 0.767, 0.134, 0.132

43
NC(=O)[C@@H]1CC[C@@](O)(C(=O)N[C@H]2C[C@@H]3CCC[C@@]32[N+](=O)[O-])C1
C 1.03 0.41 1.39
C -1.19 -0.56 -2.63
H 4.24 0.35 2.35
H 2.69 -0.86 0.92
H 1.01 -1.11 2.88
H 2.78 -0.21 4.12
C 2.50 0.21 1.02
O -0.19 1.51 -2.78
H -2.52 0.94 -3.62
H 3.30 1.23 5.76
C -1.07 -1.96 -3.19
H -1.78 -1.49 -0.74
H -0.75 1.21 -0.17
H -0.61 -1.91 -4.18
H -2.91 1.29 -1.28
N -0.01 0.30 -2.87
C 2.33 0.52 3.45
H -3.85 -0.22 -1.21
N -0.79 0.20 -0.20
O 0.65 1.77 1.22
H -3.12 -1.00 -4.85
C -2.56 0.03 -3.04
C 3.25 0.79 2.22
H -0.46 -2.61 -2.56
O 0.25 -1.68 0.52
N 2.72 1.96 5.38
O 1.38 2.70 3.73
C 2.09 1.81 4.19
H 2.75 0.70 0.08
H -2.67 -3.23 -3.98
C -2.54 -2.39 -3.30
C -1.64 -0.48 -1.12
C -2.92 0.24 -1.55
H -4.33 -1.15 -3.58
H 3.38 1.86 2.09
O 1.07 -0.23 -3.07
H 0.12 0.35 3.37
C -3.26 -1.12 -3.77
H 0.82 2.24 2.06
C 1.01 -0.02 2.85
H -2.91 -2.70 -2.33
C 0.13 -0.47 0.54
H 2.61 2.82 5.88